# Bond strengths, computed (isolated molecules, 298.15 K, ±2 kJ/mol)

## O=C1OC(c2ccccc2)CC1F

| bond | radicals formed | bond dissociation enthalpy (kJ/mol) |
| --- | --- | --- |
| C-H | O=C1O[C](c2ccccc2)CC1F + [H] | 357 |
| C-H | O=C1OC(c2ccccc2)C[C]1F + [H] | 392 |
| C-H | O=C1OC(c2ccccc2)[CH]C1F + [H] | 420 |
| C-C | O=C1O[CH]CC1F + [c]1ccccc1 | 427 |
| C-F | O=C1[CH]CC(c2ccccc2)O1 + [F] | 434 |
| C-H | O=C1OC(c2[c]cccc2)CC1F + [H] | 473 |
| C-H | O=C1OC(c2c[c]ccc2)CC1F + [H] | 473 |
| C-H | O=C1OC(c2cc[c]cc2)CC1F + [H] | 473 |

## CC(=O)OC1CC(C)OC1=O

| bond | radicals formed | bond dissociation enthalpy (kJ/mol) |
| --- | --- | --- |
| C-O | CC([O])=O + CC1C[CH]C(=O)O1 | 341 |
| C-C | CC(=O)OC1C[CH]OC1=O + [CH3] | 380 |
| C-H | CC(=O)O[C]1CC(C)OC1=O + [H] | 391 |
| C-C | [CH3] + CC1CC(O[C]=O)C(=O)O1 | 400 |
| C-H | C[C]1CC(OC(C)=O)C(=O)O1 + [H] | 403 |
| C-H | [CH2]C(=O)OC1CC(C)OC1=O + [H] | 413 |
| C-O | C[C]=O + CC1CC([O])C(=O)O1 | 417 |
| C-H | CC(=O)OC1[CH]C(C)OC1=O + [H] | 417 |
| C-H | [CH2]C1CC(OC(C)=O)C(=O)O1 + [H] | 432 |

## COC(=O)CC(O)CC(F)(F)F

| bond | radicals formed | bond dissociation enthalpy (kJ/mol) |
| --- | --- | --- |
| C-C | [CH2]C(=O)OC + O[CH]CC(F)(F)F | 355 |
| C-C | COC(=O)C[CH]O + [CH2]C(F)(F)F | 371 |
| C-O | [CH3] + [O]C(=O)CC(O)CC(F)(F)F | 378 |
| C-H | COC(=O)C[C](O)CC(F)(F)F + [H] | 391 |
| C-C | CO[C]=O + [CH2]C(O)CC(F)(F)F | 405 |
| C-H | COC(=O)[CH]C(O)CC(F)(F)F + [H] | 406 |
| C-O | COC(=O)C[CH]CC(F)(F)F + [OH] | 407 |
| C-H | [CH2]OC(=O)CC(O)CC(F)(F)F + [H] | 418 |
| C-C | [CH2]C(O)CC(=O)OC + F[C](F)F | 423 |
| C-O | C[O] + O=[C]CC(O)CC(F)(F)F | 428 |
| C-H | COC(=O)CC(O)[CH]C(F)(F)F + [H] | 430 |
| O-H | COC(=O)CC([O])CC(F)(F)F + [H] | 458 |
| C-F | COC(=O)CC(O)C[C](F)F + [F] | 533 |